## Calculated deprotonation enthalpies (isolated molecules, 298.15 K, ±0.5 kcal/mol)

### C=CCC=CCOC(C=C)C(N)=O

| ion formed | atom | deprotonation enthalpy (kcal/mol) |
| --- | --- | --- |
| C=CCC=CCOC(C=C)C([NH-])=O | N | 354.3 |
| C=CCC=CCO[C-](C=C)C(N)=O | C | 356.9 |

### C=C(C=CB(O)O)c1ccco1

| ion formed | atom | deprotonation enthalpy (kcal/mol) |
| --- | --- | --- |
| C=C(C=CB([O-])O)c1ccco1 | O | 353.5 |

### OC1Cc2ccccc21

| ion formed | atom | deprotonation enthalpy (kcal/mol) |
| --- | --- | --- |
| [O-]C1Cc2ccccc21 | O | 366.3 |